## Calculated bond dissociation enthalpies of CCNc1cccc(-c2ccccc2)c1 (isolated molecules, 298.15 K, from a machine-learned potential, ±3 kJ/mol)

bond: radicals formed | bond dissociation enthalpy (kJ/mol)
C-C: CCNc1c[c]ccc1 + [c]1ccccc1 (phenyl radical) | 492.6
C-H: CCNc1cc[c]c(-c2ccccc2)c1 + [H] (hydrogen atom) | 475.2
C-H: CCNc1[c]ccc(-c2ccccc2)c1 + [H] (hydrogen atom) | 472.6
C-H: CCNc1cccc(-c2cc[c]cc2)c1 + [H] (hydrogen atom) | 472.2
C-H: CCNc1cccc(-c2[c]cccc2)c1 + [H] (hydrogen atom) | 470.9
C-H: CCNc1[c]c(-c2ccccc2)ccc1 + [H] (hydrogen atom) | 470.8
C-H: CCNc1cccc(-c2c[c]ccc2)c1 + [H] (hydrogen atom) | 470.5
C-H: CCNc1c[c]cc(-c2ccccc2)c1 + [H] (hydrogen atom) | 470.0
C-H: [CH2]CNc1cccc(-c2ccccc2)c1 + [H] (hydrogen atom) | 427.1
C-N: CC[NH] + [c]1cccc(-c2ccccc2)c1 | 420.7
C-H: C[CH]Nc1cccc(-c2ccccc2)c1 + [H] (hydrogen atom) | 379.9
N-H: CC[N]c1cccc(-c2ccccc2)c1 + [H] (hydrogen atom) | 370.3
C-C: [CH3] (methyl radical) + [CH2]Nc1cccc(-c2ccccc2)c1 | 339.9
C-N: [CH2]C (ethyl radical) + [NH]c1cccc(-c2ccccc2)c1 | 306.1